Electron affinities of radicals, computed (gas phase, 298.15 K, ±0.5 kcal/mol)

radical	anion	electron affinity (kcal/mol)
COCN=C[CH]C=O	COCN=C[CH-]C=O	58.4